A relaxed molecule, calculated positions (Å). Atoms in the order of the SMILES, hydrogens last

O=C(/C=C\[C@@H](O)[SiH3])C(F)F:

18
O=C(/C=C\[C@@H](O)[SiH3])C(F)F
O 0.496 -0.809 1.529
C 0.681 -1.306 0.431
C 0.183 -0.829 -0.857
C -0.682 0.181 -1.081
C -1.425 1.055 -0.138
O -1.823 0.494 1.097
Si -0.419 2.654 0.162
C 1.589 -2.536 0.365
F 0.943 -3.543 -0.266
F 2.690 -2.238 -0.366
H 0.601 -1.336 -1.716
H -0.843 0.436 -2.123
H -2.347 1.362 -0.636
H -1.033 0.122 1.516
H 0.793 2.294 0.920
H -1.257 3.587 0.932
H -0.037 3.268 -1.127
H 1.889 -2.859 1.359

C5 [C@@H]: H13, O6, Si7 clockwise seen from C4
C3=C4 Z: C2 and C5 on the same side